Geometry (computed, gas phase, Å, at the energy minimum):

COC(=O)[C@@H]1CCN[C@@H]2CNCC[C@@H]21, C10H18N2O2:

Rotational constants (GHz): 1.106, 0.511, 0.404

32
COC(=O)[C@@H]1CCN[C@@H]2CNCC[C@@H]21
H 0.410 0.585 4.704
H -1.425 0.459 0.406
O 1.758 -0.056 2.590
H -1.230 2.566 -1.087
H 0.193 1.025 -3.102
H 0.652 2.025 3.705
C 0.829 -2.348 -0.933
H -0.600 -1.576 1.291
H 0.086 -3.112 -0.654
H -2.452 0.621 -1.966
C -0.049 1.235 3.964
C 1.314 -1.645 0.323
H 0.551 1.893 0.480
H 0.337 2.962 -1.778
H 1.658 -2.857 -1.424
H -1.721 -0.319 -3.260
C -1.501 0.238 -2.346
H -1.672 -1.437 -1.010
C 0.368 1.286 -0.410
O -0.409 0.487 2.798
H -0.975 1.652 4.340
N 0.271 -1.367 -1.858
H 1.708 -2.371 1.034
C -0.902 -0.702 -1.302
N -0.660 1.377 -2.683
C 0.168 -0.869 0.958
H 1.336 0.948 -0.782
C -0.307 2.133 -1.486
C -0.503 0.084 -0.049
H 2.129 -0.967 0.074
C 0.624 -0.122 2.187
H 0.012 -1.825 -2.723

COC(=O)[C@@H]1CCN[C@@H]2CNCC[C@H]21, C10H18N2O2:

Rotational constants (GHz): 1.058, 0.494, 0.370

32
COC(=O)[C@@H]1CCN[C@@H]2CNCC[C@H]21
H -1.797 1.105 0.710
C -1.603 -1.347 -0.371
O -2.447 -1.267 -1.413
H -0.332 1.964 2.491
C -0.290 2.434 1.505
H -4.297 -1.690 -2.089
H 2.921 -2.144 -0.947
C 0.783 -1.905 -0.754
C 0.163 0.252 0.369
H 2.243 -0.878 -1.957
H -0.842 1.935 -0.518
H -0.933 3.313 1.541
C 1.586 0.741 0.093
C -0.787 1.440 0.458
N 1.084 2.877 1.290
H 3.000 2.134 0.918
H -3.658 -2.881 -0.920
H -0.306 -0.279 -1.665
H 1.125 3.449 0.455
C -0.247 -0.772 -0.691
H 2.066 1.250 2.118
H 0.167 -0.263 1.338
O -1.906 -1.838 0.688
C 2.005 1.757 1.149
H 0.746 -2.458 0.188
H -4.228 -1.307 -0.346
C 2.185 -1.341 -0.968
C -3.743 -1.826 -1.168
H 0.530 -2.602 -1.556
N 2.570 -0.331 0.011
H 2.654 -0.767 0.923
H 1.588 1.245 -0.883

COC(=O)[C@@H]1CCN[C@H]2CNCC[C@@H]21, C10H18N2O2:

Rotational constants (GHz): 0.938, 0.591, 0.419

32
COC(=O)[C@@H]1CCN[C@H]2CNCC[C@@H]21
H 0.365 1.350 1.118
H -1.462 -0.002 -0.868
H 1.240 2.892 -0.739
H -0.428 2.986 -2.542
H 1.748 2.161 -2.270
C 2.331 -3.145 -0.850
H -2.684 -0.081 2.733
C 0.290 -0.790 1.105
H -1.181 0.809 2.775
N -0.316 2.148 -1.988
H 2.071 -2.806 -1.850
O -0.165 -2.439 -0.602
H -3.080 0.479 0.628
H 1.079 -0.048 -1.489
C -1.294 2.131 -0.911
H 3.405 -3.247 -0.746
C 0.625 -1.887 0.123
C -1.788 0.144 2.156
H 1.834 -4.092 -0.658
H 2.216 0.654 -0.336
C -1.233 0.805 -0.162
C 1.207 0.742 -0.745
C -1.013 -1.127 1.848
N -2.200 0.857 0.946
C 0.177 0.572 0.370
H -0.791 -1.680 2.762
O 1.939 -2.170 0.122
C 1.035 2.076 -1.451
H 1.122 -0.719 1.805
H -2.293 2.267 -1.326
H -1.626 -1.767 1.213
H -1.127 2.930 -0.172

COC(=O)[C@@H]1CCN[C@H]2CNCC[C@H]21, C10H18N2O2:

Rotational constants (GHz): 1.421, 0.437, 0.418

32
COC(=O)[C@@H]1CCN[C@H]2CNCC[C@H]21
C 1.989 -0.691 -0.073
H 1.156 -0.034 4.353
C 0.860 -1.659 0.269
H 0.612 -1.640 4.914
H -2.432 1.339 -2.222
O 0.167 -1.247 2.990
H -2.328 -0.933 -1.279
H -1.523 0.843 0.174
H -0.732 -1.169 -1.980
N -0.416 1.318 -2.906
C -1.399 -0.423 -1.546
H -0.698 2.746 -1.352
N 1.620 0.322 -1.051
C -0.391 -0.891 0.720
H 0.710 1.642 0.250
H -2.055 0.181 -3.509
H 1.169 -2.355 1.048
C -1.668 0.639 -2.599
H -1.217 -1.602 0.821
H -0.559 -0.308 4.695
H 2.854 -1.239 -0.447
C -0.200 -0.303 2.105
C -0.777 0.193 -0.291
H 1.439 -0.101 -1.955
O -0.369 0.850 2.415
C 0.438 1.074 -0.643
C 0.065 2.055 -1.741
C 0.354 -0.767 4.325
H 0.612 -2.249 -0.615
H 0.946 2.628 -2.021
H 2.311 -0.171 0.835
H -0.540 1.949 -3.685